Electron affinities of radicals, computed (gas phase, 298.15 K, ±0.5 kcal/mol)

{"radical": "[O]c1cc2cccc(CO)c2[nH]1", "anion": "[O-]c1cc2cccc(CO)c2[nH]1", "electron_affinity_kcal_per_mol": 49.8}
{"radical": "[O]c1cccc2cc(CO)[nH]c12", "anion": "[O-]c1cccc2cc(CO)[nH]c12", "electron_affinity_kcal_per_mol": 50.8}
{"radical": "OCc1cc2cccc([S])c2[nH]1", "anion": "OCc1cc2cccc([S-])c2[nH]1", "electron_affinity_kcal_per_mol": 57.2}
{"radical": "[O]Cc1cc2cccc(O)c2[nH]1", "anion": "[O-]Cc1cc2cccc(O)c2[nH]1", "electron_affinity_kcal_per_mol": 58.7}
{"radical": "[O]Cc1cc2ccccc2[nH]1", "anion": "[O-]Cc1cc2ccccc2[nH]1", "electron_affinity_kcal_per_mol": 60.2}
{"radical": "OCC1=Cc2ccccc2[N]1", "anion": "OCc1cc2ccccc2[n-]1", "electron_affinity_kcal_per_mol": 61.4}
{"radical": "[O]c1cc2cccc([N+](=O)[O-])c2[nH]1", "anion": "O=[N+]([O-])c1cccc2cc([O-])[nH]c12", "electron_affinity_kcal_per_mol": 61.9}
{"radical": "[O]Cc1cc2cccc(Cl)c2[nH]1", "anion": "[O-]Cc1cc2cccc(Cl)c2[nH]1", "electron_affinity_kcal_per_mol": 62.6}
{"radical": "[O]Cc1cc2cccc(S)c2[nH]1", "anion": "[O-]Cc1cc2cccc(S)c2[nH]1", "electron_affinity_kcal_per_mol": 62.7}
{"radical": "OCc1cccc2c1[N]C(O)=C2", "anion": "OCc1cccc2cc(O)[n-]c12", "electron_affinity_kcal_per_mol": 63.2}
{"radical": "OCC1=Cc2cccc(O)c2[N]1", "anion": "OCc1cc2cccc(O)c2[n-]1", "electron_affinity_kcal_per_mol": 65.0}
{"radical": "O=[N+]([O-])c1cccc2cc([S])[nH]c12", "anion": "O=[N+]([O-])c1cccc2cc([S-])[nH]c12", "electron_affinity_kcal_per_mol": 65.9}
{"radical": "OCc1cccc2c1[N]C(Cc1ccccc1)=C2", "anion": "OCc1cccc2cc(Cc3ccccc3)[n-]c12", "electron_affinity_kcal_per_mol": 66.0}
{"radical": "OCc1cccc2c1[N]C=C2", "anion": "OCc1cccc2cc[n-]c12", "electron_affinity_kcal_per_mol": 67.2}
{"radical": "OCC1=Cc2cccc(Cl)c2[N]1", "anion": "OCc1cc2cccc(Cl)c2[n-]1", "electron_affinity_kcal_per_mol": 67.7}
{"radical": "OCC1=Cc2cccc(S)c2[N]1", "anion": "OCc1cc2cccc(S)c2[n-]1", "electron_affinity_kcal_per_mol": 69.8}
{"radical": "O=[N+]([O-])c1cccc2c1[N]C(O)=C2", "anion": "O=[N+]([O-])c1cccc2cc(O)[n-]c12", "electron_affinity_kcal_per_mol": 70.3}
{"radical": "OCc1cccc2c1[N]C(Br)=C2", "anion": "OCc1cccc2cc(Br)[n-]c12", "electron_affinity_kcal_per_mol": 71.1}
{"radical": "O=[N+]([O-])c1cccc2c1[N]C=C2", "anion": "O=[N+]([O-])c1cccc2cc[n-]c12", "electron_affinity_kcal_per_mol": 72.5}
{"radical": "O=[N+]([O-])c1cccc2c1[N]C(S)=C2", "anion": "O=[N+]([O-])c1cccc2cc(S)[n-]c12", "electron_affinity_kcal_per_mol": 74.3}
{"radical": "O=[N+]([O-])c1cccc2c1[N]C(Cl)=C2", "anion": "O=[N+]([O-])c1cccc2cc(Cl)[n-]c12", "electron_affinity_kcal_per_mol": 78.9}